Effects of one substituent (computed, gas phase, 298.15 K, from a machine-learned potential, ±2 kJ/mol)

Bond dissociation enthalpy

| substituent | molecule | product | bond dissociation enthalpy (kJ/mol) |
| --- | --- | --- | --- |
| tert-butyl | C#Cc1nc2ccc(C(C)(C)C)cc2[nH]1 | C#Cc1nc2[c]cc(C(C)(C)C)cc2[nH]1 + [H] | 478.6 |
| methyl | C#Cc1nc2ccc(C)cc2[nH]1 | C#Cc1nc2[c]cc(C)cc2[nH]1 + [H] | 479.3 |
| amino | C#Cc1nc2ccc(N)cc2[nH]1 | C#Cc1nc2[c]cc(N)cc2[nH]1 + [H] | 479.4 |
| aminomethyl | C#Cc1nc2ccc(CN)cc2[nH]1 | C#Cc1nc2[c]cc(CN)cc2[nH]1 + [H] | 479.4 |
| phenyl | C#Cc1nc2ccc(-c3ccccc3)cc2[nH]1 | C#Cc1nc2[c]cc(-c3ccccc3)cc2[nH]1 + [H] | 479.8 |
| bromo | C#Cc1nc2ccc(Br)cc2[nH]1 | C#Cc1nc2[c]cc(Br)cc2[nH]1 + [H] | 480.9 |
| ethynyl | C#Cc1ccc2nc(C#C)[nH]c2c1 | C#Cc1c[c]c2nc(C#C)[nH]c2c1 + [H] | 481.0 |
| methoxycarbonyl | C#Cc1nc2ccc(C(=O)OC)cc2[nH]1 | C#Cc1nc2[c]cc(C(=O)OC)cc2[nH]1 + [H] | 481.1 |
| carboxy | C#Cc1nc2ccc(C(=O)O)cc2[nH]1 | C#Cc1nc2[c]cc(C(=O)O)cc2[nH]1 + [H] | 481.6 |
| formyl | C#Cc1nc2ccc(C=O)cc2[nH]1 | C#Cc1nc2[c]cc(C=O)cc2[nH]1 + [H] | 481.8 |
| methylsulfonyl | C#Cc1nc2ccc(S(C)(=O)=O)cc2[nH]1 | C#Cc1nc2[c]cc(S(C)(=O)=O)cc2[nH]1 + [H] | 482.4 |
| cyano | C#Cc1nc2ccc(C#N)cc2[nH]1 | C#Cc1nc2[c]cc(C#N)cc2[nH]1 + [H] | 483.0 |

| substituent | molecule | product | bond dissociation enthalpy (kJ/mol) |
| --- | --- | --- | --- |
| methyl | CCCCCCOC | CCCCC[CH]OC + [H] | 395.6 |
| fluoro | COCCCCCF | CO[CH]CCCCF + [H] | 396.3 |
| isopropyl | COCCCCCC(C)C | CO[CH]CCCCC(C)C + [H] | 396.7 |
| nitro | COCCCCC[N+](=O)[O-] | CO[CH]CCCC[N+](=O)[O-] + [H] | 397.1 |
| chloro | COCCCCCCl | CO[CH]CCCCCl + [H] | 397.6 |
| trifluoromethyl | COCCCCCC(F)(F)F | CO[CH]CCCCC(F)(F)F + [H] | 397.7 |
| aminomethyl | COCCCCCCN | CO[CH]CCCCCN + [H] | 398.1 |
| H | CCCCCOC | CCCC[CH]OC + [H] | 398.2 |
| vinyl | C=CCCCCCOC | C=CCCCC[CH]OC + [H] | 398.3 |
| dimethylamino | COCCCCCN(C)C | CO[CH]CCCCN(C)C + [H] | 398.4 |
| methoxy | COCCCCCOC | CO[CH]CCCCOC + [H] | 398.4 |
| phenyl | COCCCCCc1ccccc1 | CO[CH]CCCCc1ccccc1 + [H] | 398.4 |

Deprotonation enthalpy

| substituent | molecule | product | deprotonation enthalpy (kJ/mol) |
| --- | --- | --- | --- |
| nitro | COP(=O)(CC(=O)OC[N+](=O)[O-])OC | COP(=O)([CH-]C(=O)OC[N+](=O)[O-])OC | 1398.8 |
| chloro | COP(=O)(CC(=O)OCCl)OC | COP(=O)([CH-]C(=O)OCCl)OC | 1406.3 |
| trifluoromethyl | COP(=O)(CC(=O)OCC(F)(F)F)OC | COP(=O)([CH-]C(=O)OCC(F)(F)F)OC | 1407.6 |
| methoxy | COCOC(=O)CP(=O)(OC)OC | COCOC(=O)[CH-]P(=O)(OC)OC | 1430.5 |
| H | COC(=O)CP(=O)(OC)OC | COC(=O)[CH-]P(=O)(OC)OC | 1444.4 |
| isopropyl | COP(=O)(CC(=O)OCC(C)C)OC | COP(=O)([CH-]C(=O)OCC(C)C)OC | 1447.0 |
| ethyl | CCCOC(=O)CP(=O)(OC)OC | CCCOC(=O)[CH-]P(=O)(OC)OC | 1462.5 |
| dimethylamino | COP(=O)(CC(=O)OCN(C)C)OC | COP(=O)([CH-]C(=O)OCN(C)C)OC | 1469.9 |